# Conformers (calculated, isolated molecules, atoms numbered as in the SMILES, hydrogens last, ±0.4 kJ/mol)

## CO[C@@H]1C[C@@H]([C@@H](O)Cl)[C@H]([Si](C)(C)CC(N)=O)[C@@H](C)C1

| conformer | shape | ΔE (kJ/mol) |
| --- | --- | --- |
| 1 | C1-O2-C3-C4 -66°; C4-C5-C6-O7 -61°; C5-C6-O7-H28 178°; C5-C9-Si10-C11 -151°; C9-Si10-C13-C14 -58°; O2 on C3 axial; C6 on C5 equatorial; Si10 on C9 equatorial; C18 on C17 equatorial | 0.0 |
| 2 | C1-O2-C3-C4 -66°; C4-C5-C6-O7 -58°; C5-C6-O7-H28 59°; C5-C9-Si10-C11 -34°; C9-Si10-C13-C14 -129°; O2 on C3 axial; C6 on C5 equatorial; Si10 on C9 equatorial; C18 on C17 equatorial | 0.7 |
| 3 | C1-O2-C3-C4 -171°; C4-C5-C6-O7 -58°; C5-C6-O7-H28 -177°; C5-C9-Si10-C11 -146°; C9-Si10-C13-C14 -175°; O2 on C3 axial; C6 on C5 equatorial; Si10 on C9 equatorial; C18 on C17 equatorial | 1.4 |
| 4 | C1-O2-C3-C4 -174°; C4-C5-C6-O7 -61°; C5-C6-O7-H28 -179°; C5-C9-Si10-C11 135°; C9-Si10-C13-C14 -161°; O2 on C3 axial; C6 on C5 equatorial; Si10 on C9 equatorial; C18 on C17 equatorial | 2.6 |
| 5 | C1-O2-C3-C4 -159°; C4-C5-C6-O7 74°; C5-C6-O7-H28 -176°; C5-C9-Si10-C11 -171°; C9-Si10-C13-C14 88° | 6.6 |

## CO[C@@H]1C[C@@H]([C@H](O)Cl)[C@H]([Si](C)(C)CC(N)=O)[C@H](C)C1

| conformer | shape | ΔE (kJ/mol) |
| --- | --- | --- |
| 1 | C1-O2-C3-C4 -69°; C4-C5-C6-O7 -169°; C5-C6-O7-H28 -70°; C5-C9-Si10-C11 -48°; C9-Si10-C13-C14 62°; hydrogen bond O7-H···O16 1.75 Å | 0.0 |
| 2 | C1-O2-C3-C4 -166°; C4-C5-C6-O7 57°; C5-C6-O7-H28 174°; C5-C9-Si10-C11 80°; C9-Si10-C13-C14 -48°; O2 on C3 axial; C6 on C5 equatorial; Si10 on C9 equatorial; C18 on C17 axial | 2.4 |
| 3 | C1-O2-C3-C4 -169°; C4-C5-C6-O7 58°; C5-C6-O7-H28 177°; C5-C9-Si10-C11 78°; C9-Si10-C13-C14 71°; O2 on C3 axial; C6 on C5 equatorial; Si10 on C9 equatorial; C18 on C17 axial | 4.6 |
| 4 | C1-O2-C3-C4 -73°; C4-C5-C6-O7 -171°; C5-C6-O7-H28 177°; C5-C9-Si10-C11 -164°; C9-Si10-C13-C14 74°; O2 on C3 axial; C6 on C5 equatorial; Si10 on C9 equatorial; C18 on C17 axial | 5.9 |
| 5 | C1-O2-C3-C4 -76°; C4-C5-C6-O7 -169°; C5-C6-O7-H28 173°; C5-C9-Si10-C11 -164°; C9-Si10-C13-C14 51°; O2 on C3 axial; C6 on C5 equatorial; Si10 on C9 equatorial; C18 on C17 axial | 6.6 |

## CCc1cccc(NC(=O)Cc2ccccc2)c1

| conformer | shape | ΔE (kJ/mol) |
| --- | --- | --- |
| 1 | C1-C2-C3-C4 93°; C6-C7-N8-C9 179°; C7-N8-C9-O10 0°; N8-C9-C11-C12 -3°; C9-C11-C12-C13 88° | 0.0 |
| 2 | C1-C2-C3-C4 95°; C6-C7-N8-C9 -173°; C7-N8-C9-O10 -1°; N8-C9-C11-C12 3°; C9-C11-C12-C13 89° | 0.1 |
| 3 | C1-C2-C3-C4 99°; C6-C7-N8-C9 -171°; C7-N8-C9-O10 0°; N8-C9-C11-C12 18°; C9-C11-C12-C13 -94° | 0.8 |
| 4 | C1-C2-C3-C4 -86°; C6-C7-N8-C9 6°; C7-N8-C9-O10 -2°; N8-C9-C11-C12 8°; C9-C11-C12-C13 -88° | 0.9 |
| 5 | C1-C2-C3-C4 -8°; C6-C7-N8-C9 -179°; C7-N8-C9-O10 1°; N8-C9-C11-C12 16°; C9-C11-C12-C13 80° | 4.0 |

## C=CCC/N=C(/Cc1ccco1)OC

| conformer | shape | ΔE (kJ/mol) |
| --- | --- | --- |
| 1 | C1-C2-C3-C4 126°; C2-C3-C4-N5 -70°; C3-C4-N5-C6 104°; N5-C6-C7-C8 111°; C6-C7-C8-C9 -20° | 0.0 |
| 2 | C1-C2-C3-C4 -121°; C2-C3-C4-N5 -63°; C3-C4-N5-C6 174°; N5-C6-C7-C8 103°; C6-C7-C8-C9 -26° | 1.1 |
| 3 | C1-C2-C3-C4 116°; C2-C3-C4-N5 174°; C3-C4-N5-C6 84°; N5-C6-C7-C8 106°; C6-C7-C8-C9 -30° | 2.4 |
| 4 | C1-C2-C3-C4 -118°; C2-C3-C4-N5 -177°; C3-C4-N5-C6 -179°; N5-C6-C7-C8 106°; C6-C7-C8-C9 -27° | 2.6 |
| 5 | C1-C2-C3-C4 0°; C2-C3-C4-N5 176°; C3-C4-N5-C6 85°; N5-C6-C7-C8 106°; C6-C7-C8-C9 -25° | 4.4 |